Enthalpies of isomers, calculated (isolated molecules, 298.15 K, from a machine-learned potential, ±0.016 eV)

C8H13Cl:

isomer	enthalpy above the lowest of these (eV)
C=C[C@@H]1CCC[C@H](Cl)C1	0.000
C=C(C)C[C@@H](Cl)C(=C)C	0.675
CC(C)[C@@H]1C[C@H]1/C=C\Cl	1.043

C10H9Br:

isomer	enthalpy above the lowest of these (eV)
C=C(/C=C/Br)c1ccccc1	0.000
BrC1=C[C@@H](c2ccccc2)C1	0.385

C13H21N3O2S:

isomer	enthalpy above the lowest of these (eV)
CC[C@@H](O)[C@@H]1SCCCC[C@H]1Nc1nccc(O)n1	0.000
CC[C@@H](O)[C@@H]1SCCCC[C@@H]1Nc1nccc(O)n1	0.015
CC[C@@H](O)[C@H]1SCCCC[C@@H]1Nc1nccc(O)n1	0.046
CC[C@@H](O)[C@H]1SCCCC[C@H]1Nc1nccc(O)n1	0.107

C18H23ClN2O2S:

isomer	enthalpy above the lowest of these (eV)
O=C(CCl)c1ccccc1C(=O)N[C@@]12CCS[C@H]1CCCCNC2	0.000
O=C(CCl)c1ccccc1C(=O)N[C@@]12CCS[C@@H]1CCCCNC2	0.058